**Computed bonds broken and formed (isolated molecules, 298.15 K, bond dissociation enthalpies in kJ/mol, machine-learned potential, ±2 kJ/mol)**

Sc1cc(Br)[nH]n1 + CCl -> CS + Clc1cc(Br)[nH]n1
Broken: S-C in Sc1cc(Br)[nH]n1 384.6, C-Cl in CCl 349.7
Formed: S-C in CS 311.1, C-Cl in Clc1cc(Br)[nH]n1 415.2
ΔH = 734.3 - 726.3 = 8.0 kJ/mol

CC(=O)OCC=NO + OO -> CC(=O)OO + OCC=NO
Broken: O-C in CC(=O)OCC=NO 303.8, O-O in OO 209.5
Formed: O-O in CC(=O)OO 191.6, C-O in OCC=NO 331.7
ΔH = 513.3 - 523.3 = -10.0 kJ/mol